# Conformers of O=CN1CCC[C@@H]2N[C@H](CO)NC[C@@]21/C=N/O (computed, gas phase, atoms numbered as in the SMILES, hydrogens last, ±0.004 eV)

conformer: shape, relative energy (eV)
- 1: O1-C2-N3-C4 -170°; N8-C9-C10-O11 -61°; C9-C10-O11-H30 -47°; C13-C14-C15-N16 100°; C15-N16-O17-H35 180°; C6 on C7 equatorial; C10 on C9 equatorial; C15 on C14 equatorial; N3 on C14 axial; hydrogen bond O11-H···N12 2.28 Å, 0.000
- 2: O1-C2-N3-C4 3°; N8-C9-C10-O11 -60°; C9-C10-O11-H30 -50°; C13-C14-C15-N16 12°; C15-N16-O17-H35 179°; C6 on C7 equatorial; C10 on C9 equatorial; C15 on C14 equatorial; N3 on C14 axial, 0.079
- 3: O1-C2-N3-C4 7°; N8-C9-C10-O11 61°; C9-C10-O11-H30 -42°; C13-C14-C15-N16 8°; C15-N16-O17-H35 179°; C6 on C7 equatorial; C10 on C9 equatorial; C15 on C14 equatorial; N3 on C14 axial, 0.127
- 4: O1-C2-N3-C4 175°; N8-C9-C10-O11 -48°; C9-C10-O11-H30 97°; C13-C14-C15-N16 47°; C15-N16-O17-H35 177°; C6 on C7 equatorial; C10 on C9 equatorial; C15 on C14 equatorial; N3 on C14 axial, 0.156
- 5: O1-C2-N3-C4 -162°; N8-C9-C10-O11 178°; C9-C10-O11-H30 -74°; C13-C14-C15-N16 -133°; C15-N16-O17-H35 -176°, 0.170